Enthalpies of homolysis of C=CCSC=CC(F)F, calculated (isolated molecules, 298.15 K, machine-learned potential, ±2 kJ/mol)

bond	radicals formed	enthalpy of homolysis (kJ/mol)
C-S	allyl radical, [CH2]C=C + FC(F)C=C[S]	236.7
C-H	C=C[CH]SC=CC(F)F + hydrogen atom, [H]	355.1
C-S	C=CC[S] + [CH]=CC(F)F	367.5
C-H	C=CCSC=C[C](F)F + hydrogen atom, [H]	371.1
C-C	vinyl radical, [CH]=C + [CH2]SC=CC(F)F	396.7
C-F	C=CCSC=C[CH]F + fluorine atom, [F]	430.2
C-H	C=CCS[C]=CC(F)F + hydrogen atom, [H]	435.2
C-C	[CH]=CSCC=C + F[CH]F	440.7
C-H	C=[C]CSC=CC(F)F + hydrogen atom, [H]	451.9
C-H	[CH]=CCSC=CC(F)F + hydrogen atom, [H]	469.0
C-H	C=CCSC=[C]C(F)F + hydrogen atom, [H]	471.1